Conformers of O=S(=O)(Nc1cn[nH]n1)[C@H]1OCS[C@H]2NCCC[C@H]12 (calculated, gas phase, atoms numbered as in the SMILES, hydrogens last, ±0.1 kcal/mol)

{"conformer": "1", "shape": "O1-S2-N4-C5 178°; S2-N4-C5-C6 49°; O1-S2-C10-O11 -71°; S2 on C10 equatorial; N15 on C14 equatorial; C18 on C19 equatorial; S13 on C14 equatorial; C10 on C19 equatorial", "relative_energy_kcal_per_mol": 0.00}
{"conformer": "2", "shape": "O1-S2-N4-C5 -50°; S2-N4-C5-C6 45°; O1-S2-C10-O11 166°", "relative_energy_kcal_per_mol": 0.90}
{"conformer": "3", "shape": "O1-S2-N4-C5 179°; S2-N4-C5-C6 47°; O1-S2-C10-O11 -62°", "relative_energy_kcal_per_mol": 2.00}
{"conformer": "4", "shape": "O1-S2-N4-C5 176°; S2-N4-C5-C6 52°; O1-S2-C10-O11 170°; S2 on C10 equatorial; N15 on C14 equatorial; C18 on C19 equatorial; S13 on C14 equatorial; C10 on C19 equatorial", "relative_energy_kcal_per_mol": 2.51}